Conformers of C#CCOC(=O)[C@@H](O)N(C)C (calculated, gas phase, atoms numbered as in the SMILES, hydrogens last, machine-learned potential, ±0.1 kcal/mol)

conformer  shape                                                                                                                     energy above the lowest (kcal/mol)
1          C2-C3-O4-C5 -78°; C3-O4-C5-O6 -4°; O4-C5-C7-O8 169°; C5-C7-O8-H16 14°; C5-C7-N9-C10 173°; hydrogen bond O8-H···O6 2.06 Å  0.00
2          C2-C3-O4-C5 82°; C3-O4-C5-O6 2°; O4-C5-C7-O8 170°; C5-C7-O8-H16 12°; C5-C7-N9-C10 172°; hydrogen bond O8-H···O6 2.06 Å    0.37
3          C2-C3-O4-C5 180°; C3-O4-C5-O6 -1°; O4-C5-C7-O8 165°; C5-C7-O8-H16 17°; C5-C7-N9-C10 170°; hydrogen bond O8-H···O6 2.08 Å  0.38
4          C2-C3-O4-C5 -178°; C3-O4-C5-O6 0°; O4-C5-C7-O8 -27°; C5-C7-O8-H16 36°; C5-C7-N9-C10 -67°                                  2.81